# Tautomeric equilibria, computed (gas phase, 298.15 K, from a machine-learned potential, ±0.7 kcal/mol)

tautomer A: tautomer B; ΔH (A to B) (kcal/mol); ΔG (A to B) (kcal/mol); B at equilibrium (%)
COC(=O)c1cccc(C(=O)NC=[N+]([O-])O)c1: COC(=O)c1cccc(C(=O)NC[N+](=O)[O-])c1; -10.1; -9.8; >99
COC(=O)c1cccc(C(O)=NC=[N+]([O-])O)c1: COC(=O)c1cccc(C(=O)NC[N+](=O)[O-])c1; -16.3; -16.9; >99
COC(=O)c1cccc(C(O)=NC[N+](=O)[O-])c1: COC(=O)c1cccc(C(=O)NC[N+](=O)[O-])c1; -13.0; -13.6; >99
COCN=C(O)c1cccc(-c2ccccc2)c1: COCNC(=O)c1cccc(-c2ccccc2)c1; -10.8; -11.2; >99
COCN=C(O)c1cccc(Br)c1: COCNC(=O)c1cccc(Br)c1; -10.4; -10.8; >99
COCN=C(O)c1cccc(C#N)c1: COCNC(=O)c1cccc(C#N)c1; -9.8; -10.3; >99
COCN=C(O)c1cccc(C(=O)OC)c1: COCNC(=O)c1cccc(C(=O)OC)c1; -10.9; -11.3; >99
COCN=C(O)c1cccc(C(C)(C)C)c1: COCNC(=O)c1cccc(C(C)(C)C)c1; -11.0; -11.3; >99